Deprotonation enthalpies (calculated, isolated molecules, 298.15 K, machine-learned potential, ±0.03 eV)

CCCC(C)OC(=O)CS:

| ion formed | atom | deprotonation enthalpy (eV) |
| --- | --- | --- |
| CCCC(C)OC(=O)C[S-] | S | 14.958 |
| CCCC(C)OC(=O)[CH-]S | C | 15.530 |

CS(=O)(=O)C1CCC=CC1Oc1ccccc1:

| ion formed | atom | deprotonation enthalpy (eV) |
| --- | --- | --- |
| [CH2-]S(=O)(=O)C1CCC=CC1Oc1ccccc1 | C | 15.793 |

CS(=O)(=O)c1c(S)cccc1-c1ccccc1:

| ion formed | atom | deprotonation enthalpy (eV) |
| --- | --- | --- |
| CS(=O)(=O)c1c([S-])cccc1-c1ccccc1 | S | 14.207 |
| [CH2-]S(=O)(=O)c1c(S)cccc1-c1ccccc1 | C | 15.451 |

OCC1C=CC(O)C=C1:

| ion formed | atom | deprotonation enthalpy (eV) |
| --- | --- | --- |
| [O-]CC1C=CC(O)C=C1 | O | 15.495 |
| [O-]C1C=CC(CO)C=C1 | O | 15.976 |

N#CC(N)(CC(=O)O)CC1CCC1:

| ion formed | atom | deprotonation enthalpy (eV) |
| --- | --- | --- |
| N#CC(N)(CC(=O)[O-])CC1CCC1 | O | 14.320 |
| N#CC(N)([CH-]C(=O)O)CC1CCC1 | C | 15.305 |

COC(=O)CC(=O)Nc1cccc(C#N)c1:

| ion formed | atom | deprotonation enthalpy (eV) |
| --- | --- | --- |
| COC(=O)[CH-]C(=O)Nc1cccc(C#N)c1 | C | 14.309 |
| COC(=O)CC(=O)[N-]c1cccc(C#N)c1 | N | 14.542 |